Calculated electron affinities of radicals (isolated molecules, 298.15 K, ±0.7 kcal/mol)

radical	anion	electron affinity (kcal/mol)
CP(C)c1nnc(CNC2CC[N]C2)n1C(F)F	CP(C)c1nnc(CNC2CC[N-]C2)n1C(F)F	36.6
CP(C)c1nnc(C[N]C2CCNC2)n1C(F)F	CP(C)c1nnc(C[N-]C2CCNC2)n1C(F)F	45.8
CP(C)c1nnccc1C#Cc1c([S])coc1C=O	CP(C)c1nnccc1C#Cc1c([S-])coc1C=O	71.2
CP(C)C1=N[N]N=N1	CP(C)c1nn[n-]n1	86.7
CP(C)C1=NN=N[N]1	CP(C)c1nnn[n-]1	87.0
CP(C)C1=C(C(=O)OCn2nnc([N+](=O)[O-])n2)[N]N=N1	CP(C)c1nn[n-]c1C(=O)OCn1nnc([N+](=O)[O-])n1	95.3